# Proton affinities (calculated, isolated molecules, 298.15 K, from a machine-learned potential, ±0.5 kcal/mol)

## CC(=O)CC(C)(C)Cc1ccccc1

ion formed: atom | proton affinity (kcal/mol)
- CC(=[OH+])CC(C)(C)Cc1ccccc1: O | 204.6

## CC(C)(O)CS(C)(=O)=O

- CC(C)(O)CS(C)(=O)=[OH+]: O | 204.2

## NC(=O)C(O)C(=O)OCF

- NC(=[OH+])C(O)C(=O)OCF: O | 207.9

## COP(=O)(CCCC[N+](=O)[O-])OC

- COP(=[OH+])(CCCC[N+](=O)[O-])OC: O | 218.5
- COP(=O)(CCCC[N+](=O)[O-])[OH+]C: O | 195.7

## CC(C)(C)c1ncccn1

- CC(C)(C)c1nccc[nH+]1: N | 222.2